# Effects of one substituent, calculated (gas phase, 298.15 K, machine-learned potential, ±2 kJ/mol)

## Bond dissociation enthalpy

| substituent | molecule | product | bond dissociation enthalpy (kJ/mol) |
| --- | --- | --- | --- |
| aminomethyl | CC(CS(C)(=O)=O)OC(=O)CCN | C[C](CS(C)(=O)=O)OC(=O)CCN + [H] | 409.2 |
| H | CC(=O)OC(C)CS(C)(=O)=O | C[C](CS(C)(=O)=O)OC(C)=O + [H] | 407.2 |
| methoxymethyl | COCCC(=O)OC(C)CS(C)(=O)=O | COCCC(=O)O[C](C)CS(C)(=O)=O + [H] | 412.6 |
| ethyl | CCCC(=O)OC(C)CS(C)(=O)=O | CCCC(=O)O[C](C)CS(C)(=O)=O + [H] | 406.5 |
| cyclobutyl | CC(CS(C)(=O)=O)OC(=O)CC1CCC1 | C[C](CS(C)(=O)=O)OC(=O)CC1CCC1 + [H] | 410.1 |
| trimethylsilyl | CC(CS(C)(=O)=O)OC(=O)C[Si](C)(C)C | C[C](CS(C)(=O)=O)OC(=O)C[Si](C)(C)C + [H] | 408.0 |
| 4-fluorophenyl | CC(CS(C)(=O)=O)OC(=O)Cc1ccc(F)cc1 | C[C](CS(C)(=O)=O)OC(=O)Cc1ccc(F)cc1 + [H] | 409.2 |
| propargyl | C#CCCC(=O)OC(C)CS(C)(=O)=O | C#CCCC(=O)O[C](C)CS(C)(=O)=O + [H] | 407.3 |

## Hydrolysis of the C(=O)-N bond with O

| substituent | molecule | product | reaction enthalpy (kJ/mol) |
| --- | --- | --- | --- |
| ethyl | CCC(N)C(=O)NCCO | CCC(N)C(=O)O + NCCO | 28.0 |
| chloro | NC(Cl)C(=O)NCCO | NC(Cl)C(=O)O + NCCO | 35.8 |
| isopropyl | CC(C)C(N)C(=O)NCCO | CC(C)C(N)C(=O)O + NCCO | 37.1 |
| aminomethyl | NCC(N)C(=O)NCCO | NCC(N)C(=O)O + NCCO | 35.8 |
| methoxy | COC(N)C(=O)NCCO | COC(N)C(=O)O + NCCO | 41.5 |
| isopropenyl | C=C(C)C(N)C(=O)NCCO | C=C(C)C(N)C(=O)O + NCCO | 38.1 |
| acetyl | CC(=O)C(N)C(=O)NCCO | CC(=O)C(N)C(=O)O + NCCO | 35.9 |
| 4-aminophenyl | Nc1ccc(C(N)C(=O)NCCO)cc1 | NCCO + Nc1ccc(C(N)C(=O)O)cc1 | 39.6 |